## Calculated geometry (gas phase, Å, at the energy minimum)

25
C8H14FOP
C -0.078 -1.760 1.555
H 1.036 -0.733 -1.744
H -1.528 -3.266 1.352
F -1.786 3.091 -1.788
H -3.049 1.547 -1.948
H -1.711 -1.808 0.226
C -1.365 0.910 0.757
H 1.268 -2.368 -1.089
C 1.729 -1.391 -1.221
C 2.582 1.019 -0.055
C -2.214 1.631 0.022
H 1.767 1.470 -0.619
H -1.471 0.816 1.832
C 0.512 -0.451 1.135
C -2.105 1.773 -1.453
C -1.165 -2.307 1.013
P 2.210 -0.715 0.413
H 2.771 1.607 0.843
H 3.489 1.031 -0.658
H -1.321 1.134 -1.853
H 2.629 -1.518 -1.821
O -0.318 0.242 0.208
H 0.668 0.180 2.019
H -3.014 2.143 0.535
H 0.462 -2.276 2.341
SMILES: C=C[C@H](O/C=C\CF)P(C)C

31
C13H15FO2
C 3.444 2.395 2.583
C -1.823 -0.291 -0.081
H 0.547 -1.604 -0.312
C 1.883 -0.301 0.731
C 2.021 0.900 1.434
C 0.915 1.720 1.629
H -2.468 0.595 -0.150
H -0.656 0.305 -4.294
H 4.496 2.444 2.844
C -2.514 -1.319 0.767
H -3.416 -1.729 0.330
H -1.181 1.973 1.263
F 0.506 -2.158 -4.312
C -0.920 -0.438 -3.555
O 3.272 1.179 1.881
C -0.323 1.328 1.115
H -1.204 -1.326 2.420
H -1.440 -2.122 -4.775
H -1.392 1.038 -2.112
C -1.333 -0.015 -2.360
H 2.758 -0.917 0.583
H -2.668 -2.452 2.526
C -2.104 -1.719 1.968
H 3.184 3.251 1.958
C -0.473 0.135 0.426
H 0.997 2.655 2.161
H -1.053 -2.515 -3.085
O -1.739 -0.875 -1.390
C -0.806 -1.872 -3.925
H 2.842 2.414 3.493
C 0.648 -0.678 0.237
SMILES: C=C[C@H](O/C=C\CF)c1ccc(OC)cc1

24
C10H11FOS
H -0.540 1.437 -0.649
C -1.910 -0.733 -0.621
H -1.493 -1.504 -3.718
C -1.128 -0.924 -1.687
C -0.609 1.005 0.357
C 0.659 0.259 0.629
H -2.508 -2.328 -2.516
C -1.516 -1.924 -2.713
C 2.874 -0.433 0.540
H -2.817 -1.306 -0.481
O -1.753 0.143 0.397
F -0.620 -2.996 -2.717
H -1.904 2.529 1.234
H 3.891 -0.471 0.180
C 1.866 0.415 0.007
C 2.403 -1.217 1.554
H 0.928 2.160 2.365
C -0.065 2.572 2.248
C -0.912 2.105 1.335
S 0.746 -0.925 1.870
H 2.021 1.107 -0.808
H 2.936 -1.960 2.122
H -0.353 3.384 2.899
H -0.198 -0.395 -1.827
SMILES: C=C[C@H](O/C=C/CF)c1cccs1